# Reaction thermochemistry, calculated (isolated molecules, 298.15 K, machine-learned potential, ±0.7 kcal/mol)

reaction: heat of reaction (kcal/mol); ΔG (kcal/mol); log10 K
C#CC(=C)COC=CS(C)(=O)=O + bromine (BrBr) → C#CC(=C)COC(Br)C(Br)S(C)(=O)=O: -21.3; -9.2; 6.7
C#CC(=C)COC=CS(C)(=O)=O + hydrogen ([H][H]) → C=CC(=C)COC=CS(C)(=O)=O: -42.3; -32.8; 24.1
C#CC(=C)COC=CS(C)(=O)=O + hydrogen bromide (Br) → C#CC(=C)COC(Br)CS(C)(=O)=O: -17.6; -6.5; 4.8
C#CC(=C)COC=CS(C)(=O)=O + hydrogen chloride (Cl) → C#CC(=C)COC(Cl)CS(C)(=O)=O: -15.4; -4.3; 3.2
C#CC(=C)COC=CS(C)(=O)=O + hydrogen ([H][H]) → C#CC(=C)COCCS(C)(=O)=O: -27.1; -18.4; 13.5
C#CC(=C)COC=CS(C)(=O)=O + 1,3-butadiene (C=CC=C) → C#CC1(COC=CS(C)(=O)=O)CC=CCC1: -39.1; -23.7; 17.4
C#CC(=C)COC=CS(C)(=O)=O + chlorine (ClCl) → C#CC(=C)COC=CS(=O)(=O)CCl + hydrogen chloride (Cl): -23.3; -22.2; 16.3
C#CC(=C)COC=CS(C)(=O)=O + hydrogen chloride (Cl) → C#CC(C)(Cl)COC=CS(C)(=O)=O: -12.1; -1.0; 0.7
C#CC=COCC(=C)C(=C)C + hydrogen bromide (Br) → C#CC(Br)COCC(=C)C(=C)C: -7.9; 2.9; -2.1
C#CC=COCC(=C)C(=C)C + hydrogen ([H][H]) → C#CCCOCC(=C)C(=C)C: -23.8; -15.5; 11.4
C#CC=COCC(=C)C(=C)C + methane (C) → C#CC=COCC=C + isobutene (C=C(C)C): 7.2; 4.7; -3.5
C#CC=COCC(=C)C(=C)C + bromine (BrBr) → C#CC=COCC(=C)C(C)(Br)CBr: -24.7; -12.4; 9.1
C#CC=COCC(=C)C(=C)C + hydrogen bromide (Br) → C#CC=COCC(C)(Br)C(=C)C: -16.4; -5.4; 4.0
C#CC=COCC(=C)C(=C)C + water (O) → C#CC=COCC(=C)C(C)(C)O: -9.6; 2.0; -1.4
C#CC=COCC(=C)C(=C)C + methane (C) → C#CC=COCC + isoprene (C=CC(=C)C): 2.2; -0.3; 0.2
C#CC=COCC(=C)C(=C)C + hydrogen ([H][H]) → C=CC=COCC(=C)C(=C)C: -42.1; -33.3; 24.4
C#CC=COCC(=C)CC(=O)O + water (O) → C#CC=COCC(CO)CC(=O)O: -8.8; 2.4; -1.8
C#CC=COCC(=C)CC(=O)O + 1,3-butadiene (C=CC=C) → C#CC=COCC1(CC(=O)O)CC=CCC1: -40.6; -25.0; 18.3
C#CC=COCC(=C)CC(=O)O + chlorine (ClCl) → C#CC=COCC(=C)C(Cl)C(=O)O + hydrogen chloride (Cl): -23.5; -22.6; 16.6
C#CC=COCC(=C)CC(=O)O + hydrogen chloride (Cl) → C#CC=COCC(CCl)CC(=O)O: -14.1; -3.4; 2.5
C#CC=COCC(=C)CC(=O)O + bromine (BrBr) → C#CC=COCC(Br)(CBr)CC(=O)O: -26.7; -14.5; 10.6
C#CC=COCC(=C)CC(=O)O + hydrogen ([H][H]) → C=CC=COCC(=C)CC(=O)O: -41.9; -32.9; 24.1
C#CC=COCC(=C)CC(=O)O + chlorine (ClCl) → C#CC=COC(Cl)C(=C)CC(=O)O + hydrogen chloride (Cl): -30.5; -29.9; 21.9
C#CC=COCC(=C)CC(=O)O + hydrogen ([H][H]) → C#CC=COCC(C)CC(=O)O: -30.4; -21.2; 15.6